# Weakest bonds of unstable molecules, computed (gas phase, 298.15 K, machine-learned potential, ±0.5 kcal/mol)

| molecule | weakest bond | bond dissociation enthalpy (kcal/mol) |
| --- | --- | --- |
| O=[N+]([O-])N1CCC(CO)C1 | N-N | 47.0 |